Conformers (computed, isolated molecules, atoms numbered as in the SMILES, hydrogens last, machine-learned potential, ±0.004 eV)

CS(=O)(=O)C[C@H](O)[C@@H](O)CCO:

conformer: shape | energy above the lowest (eV)
- 1: C1-S2-C5-C6 167°; S2-C5-C6-O7 -71°; C5-C6-O7-H19 52°; C5-C6-C8-O9 61°; C6-C8-O9-H21 52°; hydrogen bond O7-H···O4 1.98 Å | 0.000
- 2: C1-S2-C5-C6 166°; S2-C5-C6-O7 -73°; C5-C6-O7-H19 57°; C5-C6-C8-O9 -72°; C6-C8-O9-H21 175°; hydrogen bond O7-H···O3 1.97 Å; hydrogen bond O12-H···O7 1.86 Å | 0.013
- 3: C1-S2-C5-C6 88°; S2-C5-C6-O7 63°; C5-C6-O7-H19 -52°; C5-C6-C8-O9 178°; C6-C8-O9-H21 -43°; hydrogen bond O7-H···O3 1.95 Å; hydrogen bond O9-H···O7 2.16 Å | 0.019
- 4: C1-S2-C5-C6 -173°; S2-C5-C6-O7 68°; C5-C6-O7-H19 -76°; C5-C6-C8-O9 79°; C6-C8-O9-H21 -82°; hydrogen bond O9-H···O4 1.92 Å; hydrogen bond O12-H···O9 1.99 Å | 0.040
- 5: C1-S2-C5-C6 -76°; S2-C5-C6-O7 -69°; C5-C6-O7-H19 56°; C5-C6-C8-O9 174°; C6-C8-O9-H21 -45°; hydrogen bond O7-H···O4 1.96 Å; hydrogen bond O9-H···O7 2.11 Å | 0.056

CS(=O)(=O)C[C@H](O)[C@@H](O)CCl:

- 1: C1-S2-C5-C6 -74°; S2-C5-C6-O7 -67°; C5-C6-O7-H18 50°; C5-C6-C8-O9 66°; C6-C8-O9-H20 44°; hydrogen bond O7-H···O4 1.92 Å; hydrogen bond O9-H···O7 2.16 Å | 0.000
- 2: C1-S2-C5-C6 -65°; S2-C5-C6-O7 70°; C5-C6-O7-H18 -174°; C5-C6-C8-O9 -179°; C6-C8-O9-H20 79°; hydrogen bond O7-H···O9 2.22 Å | 0.065
- 3: C1-S2-C5-C6 73°; S2-C5-C6-O7 -72°; C5-C6-O7-H18 -78°; C5-C6-C8-O9 67°; C6-C8-O9-H20 169°; hydrogen bond O7-H···O9 2.19 Å | 0.072
- 4: C1-S2-C5-C6 167°; S2-C5-C6-O7 -74°; C5-C6-O7-H18 55°; C5-C6-C8-O9 47°; C6-C8-O9-H20 171°; hydrogen bond O7-H···O3 2.01 Å | 0.074
- 5: C1-S2-C5-C6 170°; S2-C5-C6-O7 -73°; C5-C6-O7-H18 56°; C5-C6-C8-O9 175°; C6-C8-O9-H20 -41°; hydrogen bond O7-H···O3 1.99 Å; hydrogen bond O9-H···O7 2.09 Å | 0.095

CS(=O)(=O)C[C@H](O)[C@@H](O)OC(F)(F)F:

- 1: C1-S2-C5-C6 -74°; S2-C5-C6-O7 -66°; C5-C6-O7-H21 50°; C5-C6-C8-O9 72°; C6-C8-O9-H23 43°; hydrogen bond O7-H···O4 1.92 Å; hydrogen bond O9-H···O7 2.11 Å | 0.000
- 2: C1-S2-C5-C6 173°; S2-C5-C6-O7 -157°; C5-C6-O7-H21 -74°; C5-C6-C8-O9 -69°; C6-C8-O9-H23 48°; hydrogen bond O9-H···O3 1.80 Å | 0.017
- 3: C1-S2-C5-C6 169°; S2-C5-C6-O7 -72°; C5-C6-O7-H21 55°; C5-C6-C8-O9 172°; C6-C8-O9-H23 -33°; hydrogen bond O7-H···O4 1.98 Å; hydrogen bond O9-H···O7 2.08 Å | 0.045
- 4: C1-S2-C5-C6 51°; S2-C5-C6-O7 -167°; C5-C6-O7-H21 -72°; C5-C6-C8-O9 -70°; C6-C8-O9-H23 59°; hydrogen bond O9-H···O3 1.78 Å | 0.047
- 5: C1-S2-C5-C6 -95°; S2-C5-C6-O7 179°; C5-C6-O7-H21 170°; C5-C6-C8-O9 57°; C6-C8-O9-H23 46° | 0.070